Vibrations, computed (isolated molecules, harmonic)

COC/N=C/CCO, C5H11NO2:

Frequencies (harmonic, cm-1): 49, 114, 141, 150, 190, 226, 252, 287, 383, 428, 572, 588, 693, 823, 887, 938, 965, 990, 1063, 1085, 1098, 1113, 1161, 1187, 1225, 1232, 1261, 1337, 1371, 1391, 1406, 1418, 1445, 1462, 1478, 1501, 1503, 1511, 1519, 1723, 3012, 3020, 3025, 3026, 3066, 3070, 3074, 3103, 3104, 3147, 3755
Zero-point energy: 4.499 eV
Entropy at 298.15 K (vibrations below 60 cm^-1 counted as 60): 393.2 J/(mol K)
Rotational constants (GHz): 4.602, 0.950, 0.901

O=Cc1cccc(C(=O)CC(=O)O)c1, C10H8O4:

Frequencies (harmonic, cm-1): 24, 34, 71, 93, 119, 145, 179, 238, 253, 329, 390, 421, 436, 480, 496, 515, 596, 620, 657, 668, 700, 735, 792, 821, 888, 907, 941, 958, 970, 1013, 1016, 1027, 1074, 1112, 1148, 1186, 1200, 1238, 1291, 1318, 1320, 1353, 1387, 1409, 1467, 1476, 1521, 1633, 1650, 1748, 1759, 1816, 2942, 3087, 3152, 3185, 3192, 3202, 3212, 3769
Zero-point energy: 4.425 eV
Entropy at 298.15 K (vibrations below 60 cm^-1 counted as 60): 467.9 J/(mol K)
Rotational constants (GHz): 1.451, 0.375, 0.330